**Interaction energies, computed (isolated molecules, molecules kept rigid in the shapes that they have in contact, zero with the same shapes far apart, ±0.4 kJ/mol)**

C[C@@H](N)[S@@](C)=O and CCl, S···Cl:

distance (Å),interaction energy (kJ/mol)
3.44,-13.7
3.64,-21.7
3.84,-23.6
4.04,-22.5
4.24,-20.2
4.54,-16.1
4.84,-12.4
5.34,-7.9
5.84,-5.1
6.84,-2.4
7.84,-1.3
9.84,-0.5

NC[P@@H]S and C1CCOC1, H···O:

distance (Å),interaction energy (kJ/mol)
1.67,-8.8
1.87,-23.1
2.07,-26.2
2.27,-24.5
2.47,-21.1
2.77,-15.8
3.07,-11.5
3.57,-6.7
4.07,-4.0
5.07,-1.6
6.07,-0.8
8.07,-0.3

C/N=C/CC=O and C1CO1, C···O:

distance (Å),interaction energy (kJ/mol)
2.39,-14.4
2.59,-25.3
2.79,-27.7
2.99,-26.2
3.19,-23.1
3.49,-17.9
3.79,-13.5
4.29,-8.2
4.79,-5.0
5.79,-2.1
6.79,-1.0
8.79,-0.3

ClN1CC1 and c1ccncc1, N···C:

distance (Å),interaction energy (kJ/mol)
2.92,-9.0
3.12,-18.9
3.32,-21.1
3.52,-19.9
3.72,-17.5
4.02,-13.5
4.32,-10.2
4.82,-6.4
5.32,-4.1
6.32,-1.9
7.32,-1.0
9.32,-0.4

Br[C@@H]1CSCS1 and S, S···S:

distance (Å),interaction energy (kJ/mol)
3.52,-9.2
3.72,-15.3
3.92,-16.7
4.12,-15.9
4.32,-14.0
4.62,-10.8
4.92,-8.0
5.42,-4.7
5.92,-2.8
6.92,-0.9
7.92,-0.3
9.92,0.0

CCC[N+](=O)[O-] and ClC(Cl)Cl, O···Cl:

distance (Å),interaction energy (kJ/mol)
3.03,-14.7
3.23,-20.6
3.43,-22.0
3.63,-21.1
3.83,-19.1
4.13,-15.6
4.43,-12.3
4.93,-8.1
5.43,-5.4
6.43,-2.6
7.43,-1.4
9.43,-0.5